Effects of one substituent, computed (isolated molecules, 298.15 K, from a machine-learned potential, ±2 kJ/mol)

Bond dissociation enthalpy

| substituent | molecule | product | bond dissociation enthalpy (kJ/mol) |
| --- | --- | --- | --- |
| dihydroxyboryl | C[Si](C)(C)CC(O)B(O)O | C[Si](C)(C)C[C](O)B(O)O + [H] | 334.0 |
| 4-aminophenyl | C[Si](C)(C)CC(O)c1ccc(N)cc1 | C[Si](C)(C)C[C](O)c1ccc(N)cc1 + [H] | 345.9 |
| hydroxymethyl | C[Si](C)(C)CC(O)CO | C[Si](C)(C)C[C](O)CO + [H] | 388.4 |
| H | C[Si](C)(C)CCO | C[Si](C)(C)C[CH]O + [H] | 391.3 |
| hydroxy | C[Si](C)(C)CC(O)O | C[Si](C)(C)C[C](O)O + [H] | 400.4 |

Deprotonation enthalpy

| substituent | molecule | product | deprotonation enthalpy (kJ/mol) |
| --- | --- | --- | --- |
| carboxy | NC(C(=O)O)C(=O)NCC(F)(F)F | NC(C(=O)O)C(=O)[N-]CC(F)(F)F | 1388.3 |
| bromo | NC(Br)C(=O)NCC(F)(F)F | NC(Br)C(=O)[N-]CC(F)(F)F | 1407.9 |
| acetyl | CC(=O)C(N)C(=O)NCC(F)(F)F | CC(=O)C(N)C(=O)[N-]CC(F)(F)F | 1421.8 |
| amino | NC(N)C(=O)NCC(F)(F)F | NC(N)C(=O)[N-]CC(F)(F)F | 1443.2 |
| aminomethyl | NCC(N)C(=O)NCC(F)(F)F | NCC(N)C(=O)[N-]CC(F)(F)F | 1450.2 |

Oxime formation with NO

| substituent | molecule | product | reaction enthalpy (kJ/mol) |
| --- | --- | --- | --- |
| acetoxy | CC(=O)OCC(=O)CCCO | CC(=O)OCC(CCCO)=NO + O | -48.9 |
| H | CC(=O)CCCO | CC(CCCO)=NO + O | -47.6 |
| 4-methoxyphenyl | COc1ccc(CC(=O)CCCO)cc1 | COc1ccc(CC(CCCO)=NO)cc1 + O | -44.2 |
| isopropenyl | C=C(C)CC(=O)CCCO | C=C(C)CC(CCCO)=NO + O | -42.0 |
| 4-methylphenyl | Cc1ccc(CC(=O)CCCO)cc1 | Cc1ccc(CC(CCCO)=NO)cc1 + O | -40.3 |